**Enthalpies of isomers (calculated, gas phase, 298.15 K)**

C9H17BN4O4 (±0.012 eV)

isomer: enthalpy above the lowest of these (eV)
- CC(C)[C@H](CB(O)O)[C@@H](CO)c1nnnn1C=O: 0.000
- CC(C)[C@H](CB(O)O)[C@H](CO)c1nnnn1C=O: 0.139

C8H14FNO (±0.02 eV)

- NC(=O)[C@@H]1CC[C@@H](CF)CC1: 0.000
- CN(C)[C@H]1C[C@H](F)CCC1=O: 1.243
- C=C[C@H]1C[C@@](F)(CO)C[C@H]1N: 1.340
- O=CN(CCF)CC1CCC1: 1.667
- CN(CC1CC1)C(=O)CCF: 1.676
- CN(CC1CCC1)C(=O)CF: 1.781
- N=C(CC1CCC1)OCCF: 2.016
- C=C(C)C/N=C(\CCF)OC: 2.041

C9H12N6O3S (±0.04 eV)

- NNc1c(NCc2nnco2)cccc1S(N)(=O)=O: 0.000
- COCc1ccc(N)c(NS(=O)(=O)c2nn[nH]n2)c1: 0.256
- COc1c(O)nsc1/C=N/c1oc(CN)nc1NN: 0.286
- N#Cn1nnnc1/C(O)=C/[C@H]1CCC[C@@H]1S(N)(=O)=O: 0.516
- CCO[C@H](CCc1nnon1)n1cnc(SC=O)n1: 1.311

C5H9NOSi (±0.016 eV)

- N[SiH2]Cc1ccco1: 0.000
- C=C[SiH2]OCCC#N: 0.312
- N#CCO[SiH2]C1CC1: 0.727
- N#C[C@H](C[SiH3])CC=O: 1.085
- N#CC[C@H]([SiH3])CC=O: 1.088
- C=C[C@H]1NC(=O)[C@@H]1[SiH3]: 1.391
- CC(=O)NC=C=C[SiH3]: 1.679
- CCc1cc([SiH3])on1: 1.851
- N#C[C@H]([SiH3])C[C@H]1CO1: 2.017
- CC(=O)N[C@H]1C=C1[SiH3]: 2.372
- C#CCN(C=O)C[SiH3]: 2.439
- [SiH3]/C=C/C=N/[C@H]1CO1: 2.772

C14H7N5OS2 (±0.014 eV)

- O/N=C/c1cc(C#Cc2csnn2)sc1C#Cc1cn[nH]c1: 0.000
- O/N=C\c1cc(C#Cc2csnn2)sc1C#Cc1cn[nH]c1: 0.054

C2H5BClNO3 (±0.008 eV)

- O/N=C(\Cl)CB(O)O: 0.000
- O/N=C(/Cl)CB(O)O: 0.098

C2H6ClNS (±0.011 eV)

- NC[C@H](S)Cl: 0.000
- SCNCCl: 0.118
- NCSCCl: 0.135

C10H20O2 (±0.01 eV)

- CO[C@H]1CC[C@@H](C(C)C)[C@@H](O)C1: 0.000
- CO[C@H]1CC[C@@H](C(C)C)[C@H](O)C1: 0.025
- CO[C@H]1CC[C@H](C(C)C)[C@@H](O)C1: 0.044
- CO[C@H]1CC[C@H](C(C)C)[C@H](O)C1: 0.044